Computed electron affinities of radicals (gas phase, 298.15 K, ±2 kJ/mol):

radical	anion	electron affinity (kJ/mol)
CN=C(CC[NH])c1ccc(C#N)cc1	CN=C(CC[NH-])c1ccc(C#N)cc1	150.2
CN=C(CC[O])COc1ccccc1	CN=C(CC[O-])COc1ccccc1	228.7
CN=C(CCO)B([O])O	CN=C(CCO)B([O-])O	331.2